Geometry of C=C(C)/C=C/C=C/C=C\Br, C9H11Br (calculated, gas phase, Å, at the energy minimum)

21
C9H11Br
H 1.6673 1.0747 -0.3869
C -0.0625 -0.1810 -0.0550
C 0.7640 4.4009 1.6358
C 0.2811 2.1010 0.8147
H 1.4081 5.2622 1.6956
H -2.1129 -3.6172 -0.5696
H -0.2996 -4.3993 -1.8651
H -2.3801 -1.8741 -0.6818
H -0.6822 2.0750 1.3097
Br -0.8400 4.6166 2.5972
C 0.2108 -3.4609 -1.7026
C 1.0777 3.2960 0.9489
C 0.3809 -1.2343 -0.7713
H -1.0293 -0.2249 0.4332
H 1.3526 -1.1626 -1.2499
H -1.6256 -2.5523 0.7528
C -1.6912 -2.6437 -0.3320
H 1.1855 -3.3350 -2.1537
C 0.6988 1.0332 0.1025
H 2.0373 3.3086 0.4429
C -0.3409 -2.4829 -0.9654

Rotational constants (GHz): 3.059, 0.223, 0.208